## Proton affinities of COC(=O)CCCCSC (calculated, gas phase, 298.15 K, from a machine-learned potential, ±2 kJ/mol)

ion formed: atom, proton affinity (kJ/mol)
COC(=[OH+])CCCCSC: O, 898
COC(=O)CCCC[SH+]C: S, 861